**Conformers of CS[C@@]1(C(=O)O[C@H]2CCNC2)CC[C@@H]2CCNC[C@H]2CC1 (computed, isolated molecules, atoms numbered as in the SMILES, hydrogens last, ±0.004 eV)**

conformer	shape	relative energy (eV)
1	C1-S2-C3-C4 63°; S2-C3-C4-O5 -92°; C3-C4-O6-C7 -171°; C4-O6-C7-C8 75°; C13 on C14 equatorial; C20 on C19 equatorial	0.000
2	C1-S2-C3-C4 58°; S2-C3-C4-O5 93°; C3-C4-O6-C7 178°; C4-O6-C7-C8 79°; C13 on C14 equatorial; C20 on C19 equatorial	0.046
3	C1-S2-C3-C4 75°; S2-C3-C4-O5 101°; C3-C4-O6-C7 176°; C4-O6-C7-C8 176°; C13 on C14 equatorial; C20 on C19 equatorial	0.081
4	C1-S2-C3-C4 -65°; S2-C3-C4-O5 94°; C3-C4-O6-C7 167°; C4-O6-C7-C8 174°; C13 on C14 equatorial; C20 on C19 equatorial	0.100
5	C1-S2-C3-C4 -71°; S2-C3-C4-O5 88°; C3-C4-O6-C7 176°; C4-O6-C7-C8 75°; C13 on C14 equatorial; C20 on C19 equatorial	0.118